Computed forces (±0.9 kJ/mol/Å), one bond to hydrogen stretched or pressed. Atoms in the order of the SMILES, hydrogens last

molecule	bond	relaxed length (Å)	length (Å)	force on H, away from its neighbour (kJ/mol/Å)	energy above the relaxed shape (kJ/mol)
CC(C)(C)/C=C(/F)C1CC1	C1–H13	1.089	1.002	360.9	14.6
COC(=O)[C@@H]1N[C@H]1[N+](=O)[O-]	C5–H14	1.078	1.187	-273.7	16.4
CC(C)C/C(Cc1ccccc1)=N\O	C8–H26	1.082	1.190	-264.6	15.8
O=C(O)C/C(O)=C/C(=O)Cc1ccncc1	C15–H26	1.082	1.190	-266.0	15.9